Bond dissociation enthalpies (calculated, gas phase, 298.15 K, some bonds left out, from a machine-learned potential, ±0.5 kcal/mol)

**CSCOC(=O)CCN**

bond	radicals formed	bond dissociation enthalpy (kcal/mol)
C-S	[CH3] + NCCC(=O)OC[S]	73.0
C-S	C[S] + [CH2]OC(=O)CCN	71.5
C-O	[CH2]SC + NCCC([O])=O	81.1
C-O	CSC[O] + NCC[C]=O	97.2
C-C	CSCO[C]=O + [CH2]CN	94.6
C-C	[CH2]C(=O)OCSC + [CH2]N	79.8
C-N	[CH2]CC(=O)OCSC + [NH2]	86.5
C-H	[CH2]SCOC(=O)CCN + [H]	95.2
C-H	CS[CH]OC(=O)CCN + [H]	94.0
C-H	CSCOC(=O)[CH]CN + [H]	95.5
C-H	CSCOC(=O)C[CH]N + [H]	92.2
N-H	CSCOC(=O)CC[NH] + [H]	101.0

**CSCOC(=O)CCO**

bond	radicals formed	bond dissociation enthalpy (kcal/mol)
C-S	[CH3] + O=C(CCO)OC[S]	73.1
C-S	C[S] + [CH2]OC(=O)CCO	71.6
C-O	[CH2]SC + [O]C(=O)CCO	82.0
C-O	CSC[O] + O=[C]CCO	97.7
C-C	CSCO[C]=O + [CH2]CO	95.3
C-C	[CH2]C(=O)OCSC + [CH2]O	84.8
C-O	[CH2]CC(=O)OCSC + [OH]	95.8
C-H	[CH2]SCOC(=O)CCO + [H]	95.4
C-H	CS[CH]OC(=O)CCO + [H]	94.1
C-H	CSCOC(=O)[CH]CO + [H]	96.3
C-H	CSCOC(=O)C[CH]O + [H]	95.0
O-H	CSCOC(=O)CC[O] + [H]	107.3

**CSCOC(=O)CN**

bond	radicals formed	bond dissociation enthalpy (kcal/mol)
C-S	[CH3] + NCC(=O)OC[S]	73.5
C-S	C[S] + [CH2]OC(=O)CN	72.0
C-O	CSC[O] + NC[C]=O	96.5
C-C	CSCO[C]=O + [CH2]N	86.5
C-N	[CH2]C(=O)OCSC + [NH2]	82.4
C-H	[CH2]SCOC(=O)CN + [H]	95.8
C-H	CS[CH]OC(=O)CN + [H]	94.5
C-H	CSCOC(=O)[CH]N + [H]	81.2
N-H	CSCOC(=O)C[NH] + [H]	100.7

**CSCOC(=O)CO**

bond	radicals formed	bond dissociation enthalpy (kcal/mol)
C-S	[CH3] + O=C(CO)OC[S]	73.8
C-S	C[S] + [CH2]OC(=O)CO	72.4
C-O	[CH2]SC + [O]C(=O)CO	84.0
C-O	CSC[O] + O=[C]CO	98.5
C-C	CSCO[C]=O + [CH2]O	90.6
C-O	[CH2]C(=O)OCSC + [OH]	90.8
C-H	[CH2]SCOC(=O)CO + [H]	94.9
C-H	CS[CH]OC(=O)CO + [H]	94.9
C-H	CSCOC(=O)[CH]O + [H]	84.6
O-H	CSCOC(=O)C[O] + [H]	109.5

**CSCOC(=O)CSC**

bond	radicals formed	bond dissociation enthalpy (kcal/mol)
C-S	[CH3] + CSCC(=O)OC[S]	74.7
C-S	C[S] + [CH2]OC(=O)CSC	73.3
C-O	[CH2]SC + CSCC([O])=O	79.4
C-O	CSC[O] + CSC[C]=O	97.7
C-C	CSCO[C]=O + [CH2]SC	85.8
C-S	[CH2]C(=O)OCSC + C[S]	69.5
C-S	CSCOC(=O)C[S] + [CH3]	76.0
C-H	[CH2]SCOC(=O)CSC + [H]	95.5
C-H	CS[CH]OC(=O)CSC + [H]	95.6
C-H	CS[CH]C(=O)OCSC + [H]	87.6
C-H	[CH2]SCC(=O)OCSC + [H]	95.1

**N#CCC(=O)OCC=O**

bond	radicals formed	bond dissociation enthalpy (kcal/mol)
C-C	[C]#N + [CH2]C(=O)OCC=O	112.9
C-C	[CH2]C#N + O=[C]OCC=O	84.5
C-O	N#CC[C]=O + [O]CC=O	100.8
C-O	N#CCC([O])=O + [CH2]C=O	82.3
C-C	[CH2]OC(=O)CC#N + [CH]=O	81.7
C-H	N#C[CH]C(=O)OCC=O + [H]	91.2
C-H	N#CCC(=O)O[CH]C=O + [H]	90.6
C-H	N#CCC(=O)OC[C]=O + [H]	90.1